Conformers (calculated, gas phase, atoms numbered as in the SMILES, hydrogens last, ±0.004 eV)

**O=C(O)C/C=C/C(O)O**

conformer: shape | relative energy (eV)
- 1: O1-C2-O3-H10 0°; O1-C2-C4-C5 -7°; C2-C4-C5-C6 -127°; C5-C6-C7-O8 -141°; C6-C7-O8-H16 -179° | 0.000
- 2: O1-C2-O3-H10 0°; O1-C2-C4-C5 -9°; C2-C4-C5-C6 -129°; C5-C6-C7-O8 3°; C6-C7-O8-H16 -178° | 0.020
- 3: O1-C2-O3-H10 1°; O1-C2-C4-C5 9°; C2-C4-C5-C6 126°; C5-C6-C7-O8 -142°; C6-C7-O8-H16 -177° | 0.022
- 4: O1-C2-O3-H10 -1°; O1-C2-C4-C5 115°; C2-C4-C5-C6 -117°; C5-C6-C7-O8 -124°; C6-C7-O8-H16 54° | 0.023

**O=C(O)C/C=C\C(O)O**

- 1: O1-C2-O3-H10 1°; O1-C2-C4-C5 9°; C2-C4-C5-C6 -66°; C5-C6-C7-O8 -28°; C6-C7-O8-H16 174°; hydrogen bond O9-H···O1 1.96 Å | 0.000
- 2: O1-C2-O3-H10 0°; O1-C2-C4-C5 63°; C2-C4-C5-C6 -90°; C5-C6-C7-O8 145°; C6-C7-O8-H16 -177°; hydrogen bond O9-H···O1 1.93 Å | 0.029
- 3: O1-C2-O3-H10 1°; O1-C2-C4-C5 41°; C2-C4-C5-C6 -77°; C5-C6-C7-O8 -143°; C6-C7-O8-H16 -166°; hydrogen bond O9-H···O1 2.00 Å | 0.099
- 4: O1-C2-O3-H10 1°; O1-C2-C4-C5 -113°; C2-C4-C5-C6 -99°; C5-C6-C7-O8 83°; C6-C7-O8-H16 -50° | 0.108
- 5: O1-C2-O3-H10 0°; O1-C2-C4-C5 -11°; C2-C4-C5-C6 -142°; C5-C6-C7-O8 -60°; C6-C7-O8-H16 -50° | 0.114

**CS(=O)(=O)C(O)(O)Cc1ccc(F)cc1**

- 1: C1-S2-C5-O6 36°; S2-C5-O6-H19 77°; S2-C5-O7-H20 -32°; S2-C5-C8-C9 63°; C5-C8-C9-C10 -104°; hydrogen bond O7-H···O4 2.06 Å | 0.000
- 2: C1-S2-C5-O6 36°; S2-C5-O6-H19 -179°; S2-C5-O7-H20 -46°; S2-C5-C8-C9 174°; C5-C8-C9-C10 -96°; hydrogen bond O7-H···O4 2.18 Å | 0.045
- 3: C1-S2-C5-O6 -148°; S2-C5-O6-H19 40°; S2-C5-O7-H20 95°; S2-C5-C8-C9 -75°; C5-C8-C9-C10 -85°; hydrogen bond O6-H···O3 2.07 Å | 0.064